**Molecules heated until they break, 1.5 ps at each temperature, computed**

SMILES,first breaks at (K),bonds broken,pieces
c1c(C23CC4CC(CC(C4)C2)C3)sc(C23CC4CC(CC(C4)C2)C3)c1C12CC3CC(CC(C3)C1)C2,4000,2 C–C and 2 C–H,C34H45S and H
O=C(O)OC(=O)Nc1cc(C(=O)NSNO)c(Cl)c(F)c1C(=O)NSSSSC(F)(F)F,2500,N–S and S–S,"C10H7ClFN4O7S, CF3S2 and S2"
O=C(BC[SiH]1O[SiH](CBC(=O)OS)O[Si](CBC(=O)OS)(CBC(=O)OS)O1)OS,1800,3 B–C and 3 C–O,C5H18B4O8S4Si3 and 3 CO (carbon monoxide)
O=Cc1cc(C=O)c(C=O)s1,4000,C–C and C–H,C6H4O2S and CO
P/N=N/OOC1CC(OO/N=N/P)CC(OO/N=N/P)C1,1800,3 N–O and 3 N–P,"C6H9O6, 3 H2P and 3 N2"
CC(C)(C)[SiH2]C(=O)C1CCCC(F)C1,3200,2 C–C and C–Si,"C6H10F, C4H11Si and CO"
O=C(CBC1CC12CC2BCC(=O)Oc1ccccc1)Oc1ccccc1,3200,"2 B–C, 2 C–C and C–O",C19H20B2O3 and C2H2O
O=C(/C=C/C(=O)S(=O)(=O)C(=O)/C=C/C(=O)NNO)NNO,2500,2 C–S,2 C4H5N2O3 and SO2 (sulfur dioxide)